## Molecules in contact (computed, gas phase, best geometry found, against the relaxed molecules far apart, machine-learned potential, ±0.004 eV)

pair: interaction energy (eV); closest contact
C#CC(=O)OC with hydrogen chloride, Cl: -0.251; O···H 1.92 Å
C=NC with chloroform, ClC(Cl)Cl: -0.257; N···H 2.17 Å
N/C=C/CN with acetone, CC(C)=O: -0.296; H···O 2.16 Å
C[C@@H](S)N=O with formamide, NC=O: -0.336; O···H 2.06 Å